Calculated conformers (isolated molecules, atoms numbered as in the SMILES, hydrogens last, ±0.4 kJ/mol)

O=CC[C@@H](CCO)C(=O)O

conformer: shape | energy above the lowest (kJ/mol)
- 1: O1-C2-C3-C4 1°; C2-C3-C4-C5 68°; C3-C4-C5-C6 -132°; C4-C5-C6-O7 -62°; C5-C6-O7-H19 166°; hydrogen bond O10-H···O7 1.76 Å | 0.00
- 2: O1-C2-C3-C4 3°; C2-C3-C4-C5 88°; C3-C4-C5-C6 -63°; C4-C5-C6-O7 -62°; C5-C6-O7-H19 80°; hydrogen bond O7-H···O1 1.99 Å | 2.38
- 3: O1-C2-C3-C4 1°; C2-C3-C4-C5 178°; C3-C4-C5-C6 -177°; C4-C5-C6-O7 174°; C5-C6-O7-H19 69° | 5.63
- 4: O1-C2-C3-C4 -2°; C2-C3-C4-C5 -65°; C3-C4-C5-C6 -148°; C4-C5-C6-O7 60°; C5-C6-O7-H19 71° | 7.82
- 5: O1-C2-C3-C4 91°; C2-C3-C4-C5 -55°; C3-C4-C5-C6 -57°; C4-C5-C6-O7 -53°; C5-C6-O7-H19 -70° | 8.07

O=CC[C@@H](S)C(=O)O

- 1: O1-C2-C3-C4 -1°; C2-C3-C4-S5 174°; C3-C4-S5-H13 61°; C3-C4-C6-O7 -34°; C4-C6-O8-H14 178° | 0.00
- 2: O1-C2-C3-C4 -7°; C2-C3-C4-S5 174°; C3-C4-S5-H13 -176°; C3-C4-C6-O7 -18°; C4-C6-O8-H14 179° | 1.67
- 3: O1-C2-C3-C4 -2°; C2-C3-C4-S5 178°; C3-C4-S5-H13 -177°; C3-C4-C6-O7 157°; C4-C6-O8-H14 -178° | 6.01
- 4: O1-C2-C3-C4 4°; C2-C3-C4-S5 -69°; C3-C4-S5-H13 61°; C3-C4-C6-O7 31°; C4-C6-O8-H14 8° | 6.69
- 5: O1-C2-C3-C4 5°; C2-C3-C4-S5 70°; C3-C4-S5-H13 -73°; C3-C4-C6-O7 -19°; C4-C6-O8-H14 178° | 8.28

C#C[C@@H](C)C=O

conformer: shape; energy above the lowest (kJ/mol)
- 1: C2-C3-C5-O6 -135°; 0.00
- 2: C2-C3-C5-O6 -2°; 7.16

C#C[C@@H](C=O)CC#CC

conformer: shape | energy above the lowest (kJ/mol)
- 1: C2-C3-C4-O5 133°; C2-C3-C6-C7 66° | 0.00
- 2: C2-C3-C4-O5 -118°; C2-C3-C6-C7 -180° | 1.03
- 3: C2-C3-C4-O5 159°; C2-C3-C6-C7 -59° | 2.84
- 4: C2-C3-C4-O5 -142°; C2-C3-C6-C7 61° | 3.90
- 5: C2-C3-C4-O5 -1°; C2-C3-C6-C7 174° | 5.36

C#C[C@@H](C=O)CC(=C)C

- 1: C2-C3-C4-O5 -126°; C2-C3-C6-C7 -176°; C3-C6-C7-C8 122° | 0.00
- 2: C2-C3-C4-O5 -142°; C2-C3-C6-C7 58°; C3-C6-C7-C8 -122° | 1.21
- 3: C2-C3-C4-O5 137°; C2-C3-C6-C7 70°; C3-C6-C7-C8 1° | 1.26
- 4: C2-C3-C4-O5 -112°; C2-C3-C6-C7 174°; C3-C6-C7-C8 -4° | 2.04
- 5: C2-C3-C4-O5 160°; C2-C3-C6-C7 -46°; C3-C6-C7-C8 124° | 2.55

C#C[C@@H](C=O)CC(=O)O

- 1: C2-C3-C4-O5 124°; C2-C3-C6-C7 170°; C3-C6-C7-O8 -19°; C6-C7-O9-H15 179° | 0.00
- 2: C2-C3-C4-O5 138°; C2-C3-C6-C7 76°; C3-C6-C7-O8 23°; C6-C7-O9-H15 -178° | 3.60
- 3: C2-C3-C4-O5 129°; C2-C3-C6-C7 177°; C3-C6-C7-O8 154°; C6-C7-O9-H15 -179° | 6.71
- 4: C2-C3-C4-O5 177°; C2-C3-C6-C7 -54°; C3-C6-C7-O8 144°; C6-C7-O9-H15 -179° | 10.61